# Calculated enthalpies of isomers (isolated molecules, 298.15 K)

## C7H13NOS3 (±0.02 eV)

isomer: enthalpy above the lowest of these (eV)
- ON[C@H]1CS[C@@H]2CCS[C@H]2[C@@H]1S: 0.257
- C=CN(C)[C@]1(O)CS[C@H](SC)S1: 0.000

## C14H20S (±0.011 eV)

- CSc1cccc(/C=C\CC(C)(C)C)c1: 0.092
- CSc1cccc(/C=C/CC(C)(C)C)c1: 0.000

## C8H15OP (±0.009 eV)

- CO/C=C\[C@H]1C[C@@H]1P(C)C: 0.068
- CO/C=C\[C@H]1C[C@H]1P(C)C: 0.052
- CO/C=C/[C@H]1C[C@@H]1P(C)C: 0.011
- CO/C=C/[C@H]1C[C@H]1P(C)C: 0.000

## C12H22N4O2SSi (±0.013 eV)

- C[Si](C)(C)[C@H](CC(=O)Nc1c[nH]cn1)O[C@@H]1CS[C@@H]1N: 0.090
- C[Si](C)(C)[C@H](CC(=O)Nc1c[nH]cn1)O[C@H]1CS[C@H]1N: 0.008
- C[Si](C)(C)[C@H](CC(=O)Nc1c[nH]cn1)O[C@@H]1CS[C@H]1N: 0.004
- C[Si](C)(C)[C@H](CC(=O)Nc1c[nH]cn1)O[C@H]1CS[C@@H]1N: 0.000